# Geometry (calculated, isolated molecules, Å, at the energy minimum)

20
C8H9NO2
C -2.0566 0.4342 0.3742
H -2.9167 0.6732 2.4702
C 2.0681 -0.4141 0.3504
H 2.5469 -0.4867 1.3213
N -1.2670 0.3081 1.5879
H -1.6965 1.2394 -0.2685
H 3.7858 0.0913 -0.7897
H 3.4396 -1.6152 -0.7362
H 1.2374 -0.3903 -4.1193
H 0.2731 -0.0700 -0.6769
C 2.2983 -0.5388 -2.1221
O -4.3447 0.8934 -0.1323
C 2.9690 -0.6335 -0.8295
C 1.7279 -0.4592 -3.1799
O -3.7671 0.8358 2.0202
H 0.5232 -0.0336 2.4418
C -0.0196 0.0502 1.5028
H -2.0529 -0.4846 -0.2149
C -3.5077 0.7446 0.7139
C 0.7596 -0.1444 0.2866

Structure: C#CC/C=C/C=N\CC(=O)O

20
C8H9NO2
H 2.0293 1.3089 1.3716
C 0.9961 1.1822 1.0724
C 0.0889 2.3199 1.4491
H 0.0528 2.3915 2.5388
H 1.4119 5.5227 0.0708
O -2.0458 -3.4196 -1.8170
C 1.0303 4.6131 0.4635
C 0.6614 0.0590 0.4200
C -0.0803 -2.4020 -0.8664
H -2.2693 -2.5256 -1.4969
H -1.4502 0.4961 0.0516
C -0.6755 -0.2534 -0.0719
N -1.0398 -1.3322 -0.6526
C -0.7503 -3.5897 -1.5445
C 0.5903 3.5864 0.9137
O -0.1512 -4.5943 -1.8091
H 0.7441 -2.0889 -1.5097
H 1.4402 -0.6685 0.2375
H -0.9318 2.1595 1.1105
H 0.3490 -2.7652 0.0688

Structure: C#CC/C=C\C=N/CC(=O)O

8
CH4BClO
H 0.2906 -1.1011 1.2524
H 0.9844 -0.9057 -1.4088
H 1.2964 0.3197 1.0446
O -0.7939 0.3405 -1.4736
H -1.3712 0.8404 -0.8829
B 0.1966 -0.2568 -0.7961
C 0.3424 -0.1267 0.7693
Cl -0.9452 0.8897 1.4951

Structure: OBCCl

26
C12H12OS
H 3.6371 -0.8732 -3.3470
C 0.6153 -0.8942 -0.4759
H -3.0362 0.3184 2.8362
O -4.3052 2.2914 3.7959
H -1.3455 -0.7992 1.3741
C -3.4338 2.4424 2.9579
H 3.4867 -5.1558 -2.6714
C 2.3285 -1.9001 -1.9749
H 0.1957 1.2227 -0.3387
C -1.7461 1.3274 1.4955
H -1.4437 2.2889 1.0951
C 3.2738 -4.1028 -2.6004
H 4.6415 -3.2161 -4.0134
C -1.0584 0.1703 0.9816
H 1.8561 0.1822 -1.7844
H -3.2308 3.8809 1.3747
C 3.3179 -1.8150 -2.9261
C 1.5862 -0.7987 -1.4075
S 2.0659 -3.5451 -1.5221
C -2.7198 1.2693 2.4247
H 0.3336 -1.8684 -0.0884
H -2.0231 4.0366 2.6457
C 3.8590 -3.0757 -3.2846
H -3.6965 4.5484 2.9550
C -3.0728 3.8177 2.4511
C -0.0854 0.2477 0.0475

Structure: CC(=O)/C=C/C=C/C=C/c1cccs1

51
C17H28N2O3Si
H -1.7317 -2.7881 0.7811
H -0.0530 -3.2681 0.4932
C -1.4097 0.0044 2.3911
H -1.1399 -2.8468 3.8275
C 4.0464 0.4241 1.2529
O -0.9372 0.0985 -1.8817
H -1.0338 -1.7007 -2.7466
C -3.0455 -1.1546 -2.2032
N -3.9538 1.0838 -1.3764
H 1.0139 -0.0047 -0.1948
H -5.0581 -0.4033 -2.2697
C 3.0564 0.5010 0.2597
H 1.4607 0.8376 -1.9404
C -4.0451 -0.0098 -2.3412
C 2.1790 1.6191 -1.7070
H -2.7676 2.4160 -0.3585
H -3.9498 0.4013 -3.3516
H 0.1059 -1.8131 4.5250
H 5.0230 0.8511 1.0888
N 3.3168 1.0871 -0.9785
H 4.5862 2.2752 -2.0988
H 1.6621 2.4093 -1.1473
Si -0.1602 -1.3936 2.0905
C 1.5313 -0.6809 1.7693
H 4.5724 -0.2442 3.2098
O -0.9566 1.9985 1.1334
C -2.7097 1.4129 -0.7794
H 0.5635 -3.2334 3.5830
H -0.7033 -1.8120 -0.2733
H -1.8678 1.7486 -2.7252
C 3.7882 -0.2000 2.4660
C -1.5596 0.9585 1.2566
H -2.9956 -1.5067 -1.1730
O -2.4553 0.5158 0.3464
H 5.4013 1.2832 -0.9016
H -1.7264 -0.3926 -3.7180
H 4.5262 2.7371 -0.3872
C -0.7168 -2.4141 0.6350
H -2.3704 -0.4633 2.6110
H 2.5352 2.0324 -2.6476
H -1.0697 0.5662 3.2606
H -4.6746 1.0277 -0.6748
C -1.6533 -0.8064 -2.7035
C 2.5428 -0.7521 2.7338
C 4.5168 1.8898 -1.0852
H 2.3630 -1.2316 3.6870
C -1.5322 1.3704 -1.7532
C 1.7985 -0.0552 0.5485
H -3.4034 -1.9820 -2.8218
C -0.1533 -2.4144 3.6528
H -0.7563 2.0225 -1.3634

Structure: CN(C)c1cccc([Si](C)(C)CC(=O)O[C@H]2COCCCN2)c1

17
C5H7NO3S
H -1.2121 1.0434 -1.8868
O 0.2320 2.1041 -2.8212
O 2.8541 1.1041 -1.3773
C 0.7269 -0.4223 -0.5627
H -0.8586 -1.7645 2.9496
O 2.0682 2.8335 -0.3256
H -2.6009 -1.4469 2.8540
C 0.6306 1.0614 -0.6796
C -1.7183 -1.7299 2.2869
H 1.5062 -0.9063 -1.1324
S -1.4994 -0.4689 1.0182
N 1.9741 1.7130 -0.7957
H -1.8863 -2.7010 1.8285
H 0.1514 1.4980 0.1988
C -0.1868 1.4488 -1.9092
H -0.0430 -2.2224 0.1955
C -0.1381 -1.1441 0.1590

Structure: CS/C=C\[C@H](C=O)[N+](=O)[O-]